Computed tautomeric equilibria (isolated molecules, 298.15 K, ±0.5 kcal/mol)

tautomer A	tautomer B	ΔH (A to B) (kcal/mol)	ΔG (A to B) (kcal/mol)
CC1CC(N(C)C)OC1=O	CC1=C(O)OC(N(C)C)C1	22.8	22.0